Wheel of single atoms of C and N, C12N14, calculated:

Start (Å):
N (3.39, 1.20, 0.08); C (2.76, 2.31, -0.00); N (1.88, 3.29, -0.02); N (0.60, 3.54, -0.08); N (-0.68, 3.58, 0.03); N (-1.80, 3.33, 0.09); N (-2.61, 2.36, -0.00); N (-3.36, 1.23, 0.06); C (-3.75, 0.01, 0.02); C (-3.43, -1.30, 0.06); C (-2.89, -2.29, 0.08); N (-1.89, -3.19, -0.09); C (-0.58, -3.54, -0.03); N (0.59, -3.51, 0.08); C (1.94, -3.25, -0.11); N (2.81, -2.36, 0.02); N (3.46, -1.31, -0.02); N (-2.50, -0.14, 0.01); C (-1.35, -0.06, 0.03); N (-0.11, -0.08, 0.08); N (1.21, 0.02, 0.01); C (2.48, 0.05, -0.04); C (-0.01, -2.48, -0.03); C (0.02, -1.30, 0.11); C (0.04, 1.17, 0.04); C (-0.02, 2.53, -0.05)

Relaxed: C12N12 and N2
Energy released: 5843 kJ/mol, ±2%

Relaxed positions (Å):
N (3.48, 1.32, 1.01); C (3.11, 2.11, 0.15); N (2.62, 2.81, -0.73); N (1.20, 2.87, -0.58); N (-0.89, 2.01, 0.01); N (-1.50, 3.05, -0.05); N (-5.50, 3.28, -0.50); N (-5.34, 2.20, -0.40); C (-3.44, -0.52, 0.21); C (-4.12, -1.64, 0.17); C (-3.29, -2.58, -0.07); N (-2.33, -3.35, -0.28); C (-1.15, -2.72, -0.09); N (1.47, -2.85, -0.50); C (2.33, -1.82, -0.14); N (3.56, -2.07, 0.16); N (4.14, -0.93, 0.66); N (-2.74, 0.46, 0.22); C (-1.44, 0.71, 0.29); N (-0.42, -0.17, 0.24); N (2.01, -0.44, 0.15); C (3.24, -0.01, 0.65); C (0.27, -2.58, -0.21); C (-0.56, -1.52, 0.21); C (0.85, 0.38, -0.01); C (0.62, 1.78, -0.23)

Heated to 2200 K, 1.5 ps at each temperature: C12N10 and 2 N2